# Computed bond strengths (isolated molecules, 298.15 K, some bonds left out, machine-learned potential, ±0.5 kcal/mol)

## C#Cc1ncc(OC)cn1

bond: radicals formed; bond dissociation enthalpy (kcal/mol)
- C-C: [C]#C + COc1cn[c]nc1; 134.2
- C-O: C#Cc1nc[c]cn1 + methoxy radical, C[O]; 102.6
- C-O: C#Cc1ncc([O])cn1 + methyl radical, [CH3]; 65.7
- C-H: [C]#Cc1ncc(OC)cn1 + hydrogen atom, [H]; 133.8
- C-H: C#Cc1n[c]c(OC)cn1 + hydrogen atom, [H]; 105.1
- C-H: C#Cc1ncc(O[CH2])cn1 + hydrogen atom, [H]; 98.5

## CN(C)CC(=O)OCS(C)(=O)=O

- C-N: methyl radical, [CH3] + C[N]CC(=O)OCS(C)(=O)=O; 80.4
- C-N: C[N]C + [CH2]C(=O)OCS(C)(=O)=O; 74.3
- C-C: [CH2]N(C)C + CS(=O)(=O)CO[C]=O; 85.3
- C-O: CN(C)C[C]=O + CS(=O)(=O)C[O]; 97.5
- C-S: [CH2]OC(=O)CN(C)C + C[S](=O)=O; 67.0
- C-S: CN(C)CC(=O)OC[S](=O)=O + methyl radical, [CH3]; 71.5
- C-H: [CH2]N(C)CC(=O)OCS(C)(=O)=O + hydrogen atom, [H]; 92.2
- C-H: CN(C)[CH]C(=O)OCS(C)(=O)=O + hydrogen atom, [H]; 79.0
- C-H: CN(C)CC(=O)O[CH]S(C)(=O)=O + hydrogen atom, [H]; 99.6
- C-H: [CH2]S(=O)(=O)COC(=O)CN(C)C + hydrogen atom, [H]; 104.3

## C#CCN=CCF

- C-C: [C]#C + [CH2]N=CCF; 110.2
- C-N: C#C[CH2] + [N]=CCF; 62.5
- C-C: [CH]=NCC#C + [CH2]F; 90.4
- C-F: C#CCN=C[CH2] + fluorine atom, [F]; 99.4
- C-H: [C]#CCN=CCF + hydrogen atom, [H]; 133.6
- C-H: C#C[CH]N=CCF + hydrogen atom, [H]; 79.8
- C-H: C#CCN=[C]CF + hydrogen atom, [H]; 98.5
- C-H: C#CCN=C[CH]F + hydrogen atom, [H]; 87.6

## CN(C)CC=CC(=O)CC(N)=O

- C-N: methyl radical, [CH3] + C[N]CC=CC(=O)CC(N)=O; 78.6
- C-N: C[N]C + [CH2]C=CC(=O)CC(N)=O; 62.6
- C-C: [CH2]N(C)C + [CH]=CC(=O)CC(N)=O; 93.4
- C-C: [CH]=CCN(C)C + NC(=O)C[C]=O; 98.2
- C-C: CN(C)CC=C[C]=O + [CH2]C(N)=O; 81.0
- C-C: [CH2]C(=O)C=CCN(C)C + N[C]=O; 82.4
- C-N: CN(C)CC=CC(=O)C[C]=O + amino radical, [NH2]; 100.6
- C-H: [CH2]N(C)CC=CC(=O)CC(N)=O + hydrogen atom, [H]; 93.0
- C-H: CN(C)[CH]C=CC(=O)CC(N)=O + hydrogen atom, [H]; 70.6
- C-H: CN(C)C[C]=CC(=O)CC(N)=O + hydrogen atom, [H]; 108.6
- C-H: CN(C)CC=[C]C(=O)CC(N)=O + hydrogen atom, [H]; 106.6
- C-H: CN(C)CC=CC(=O)[CH]C(N)=O + hydrogen atom, [H]; 90.5
- N-H: CN(C)CC=CC(=O)CC([NH])=O + hydrogen atom, [H]; 114.2

## CS(=O)(=O)c1nccc(C(N)=O)n1

- C-S: methyl radical, [CH3] + NC(=O)c1ccnc([S](=O)=O)n1; 74.8
- C-S: C[S](=O)=O + NC(=O)c1ccn[c]n1; 74.4
- C-C: CS(=O)(=O)c1n[c]ccn1 + N[C]=O; 100.1
- C-N: CS(=O)(=O)c1nccc([C]=O)n1 + amino radical, [NH2]; 107.7
- C-H: [CH2]S(=O)(=O)c1nccc(C(N)=O)n1 + hydrogen atom, [H]; 105.1
- C-H: CS(=O)(=O)c1n[c]cc(C(N)=O)n1 + hydrogen atom, [H]; 108.9
- C-H: CS(=O)(=O)c1nc[c]c(C(N)=O)n1 + hydrogen atom, [H]; 117.6
- N-H: CS(=O)(=O)c1nccc(C([NH])=O)n1 + hydrogen atom, [H]; 118.2